**Computed acidities (gas phase, 298.15 K, ±0.02 eV)**

C#CCCC(C)C(C)=O:

ion formed: atom | deprotonation enthalpy (eV)
C#CCCC(C)C([CH2-])=O: C | 15.711
C#CCC[C-](C)C(C)=O: C | 15.868
[C-]#CCCC(C)C(C)=O: C | 16.225

C#CCC(=O)NCC(=O)O:

C#CCC(=O)NCC(=O)[O-]: O | 14.379
C#C[CH-]C(=O)NCC(=O)O: C | 14.630
C#CCC(=O)[N-]CC(=O)O: N | 14.636
C#CCC(=O)N[CH-]C(=O)O: C | 15.421
[C-]#CCC(=O)NCC(=O)O: C | 15.515